# Bond dissociation enthalpies (computed, gas phase, 298.15 K, ±2 kJ/mol)

## CSc1cscc1S(C)(=O)=O

bond	radicals formed	bond dissociation enthalpy (kJ/mol)
C-S	[CH3] (methyl radical) + CS(=O)(=O)c1cscc1[S]	286.9
C-S	CSc1cscc1[S](=O)=O + [CH3] (methyl radical)	309.4
C-S	CSc1[c]csc1 + C[S](=O)=O	363.7
C-S	C[S] + CS(=O)(=O)c1[c]csc1	382.4
C-H	[CH2]Sc1cscc1S(C)(=O)=O + [H] (hydrogen atom)	400.1
C-H	[CH2]S(=O)(=O)c1cscc1SC + [H] (hydrogen atom)	437.2
C-H	CSc1[c]scc1S(C)(=O)=O + [H] (hydrogen atom)	496.3
C-H	CSc1cs[c]c1S(C)(=O)=O + [H] (hydrogen atom)	500.1

## CSc1cscc1[N+](=O)[O-]

bond	radicals formed	bond dissociation enthalpy (kJ/mol)
C-S	[CH3] (methyl radical) + O=[N+]([O-])c1cscc1[S]	288.1
C-N	CSc1[c]csc1 + O=[N+][O-]	302.4
C-S	C[S] + O=[N+]([O-])c1[c]csc1	369.0
C-H	[CH2]Sc1cscc1[N+](=O)[O-] + [H] (hydrogen atom)	403.0
C-H	CSc1[c]scc1[N+](=O)[O-] + [H] (hydrogen atom)	497.5
C-H	CSc1cs[c]c1[N+](=O)[O-] + [H] (hydrogen atom)	500.2

## Cc1ccsc1

bond	radicals formed	bond dissociation enthalpy (kJ/mol)
C-H	[CH2]c1ccsc1 + [H] (hydrogen atom)	376.9
C-C	[CH3] (methyl radical) + [c]1ccsc1	443.4
C-H	Cc1[c]csc1 + [H] (hydrogen atom)	481.9
C-H	Cc1c[c]sc1 + [H] (hydrogen atom)	491.7
C-H	Cc1[c]scc1 + [H] (hydrogen atom)	492.9